Computed reaction enthalpies from bond strengths (gas phase, 298.15 K, bond dissociation enthalpies in kcal/mol, ±0.6 kcal/mol):

C=CCC(=O)NCOC(C)=O + C → C=CCC(=O)NCC + CC(=O)O: ΔH -2.1 kcal/mol
  broken: C-O in C=CCC(=O)NCOC(C)=O 85.1, C-H in C 104.7
  formed: C-C in C=CCC(=O)NCC 82.6, O-H in CC(=O)O 109.3

C=CCCC(=O)NCOC(C)=O + ClCl → C=CCCC(=O)Cl + CC(=O)OCNCl: ΔH 10.2 kcal/mol
  broken: C-N in C=CCCC(=O)NCOC(C)=O 98.9, Cl-Cl in ClCl 57.8
  formed: C-Cl in C=CCCC(=O)Cl 84.5, N-Cl in CC(=O)OCNCl 62.0